# Electron affinities of radicals (calculated, isolated molecules, 298.15 K, ±2 kJ/mol)

radical,anion,electron affinity (kJ/mol)
CN(C)CN(C)C(=O)[CH]C(F)(F)F,CN(C)CN(C)C(=O)[CH-]C(F)(F)F,249.6
[CH2]C(=O)Nc1cccc([N+](=O)[O-])c1F,[CH2-]C(=O)Nc1cccc([N+](=O)[O-])c1F,232.4
CC(=O)[N]c1cccc([N+](=O)[O-])c1F,CC(=O)[N-]c1cccc([N+](=O)[O-])c1F,322.4
[O]c1n[nH]nc1F,[O-]c1n[nH]nc1F,258.3
OC1=N[N]N=C1F,Oc1n[n-]nc1F,306.5
O=C([N]c1ccccc1)c1cc[nH]c1,O=C([N-]c1ccccc1)c1cc[nH]c1,251.8
O=C(Nc1ccccc1)C1=C[N]C=C1,O=C(Nc1ccccc1)c1cc[n-]c1,289.9
[O]P(=O)(O)OCCCC(=O)O,O=C(O)CCCOP(=O)([O-])O,469.4